Calculated geometry of O=C[C@H]1N[C@@H]1[C@@H]1CO1, C5H7NO2 (gas phase, Å, at the energy minimum)

Rotational constants (GHz): 6.732, 1.067, 1.031

15
O=C[C@H]1N[C@@H]1[C@@H]1CO1 C5H7NO2
H -2.52 -1.76 1.37
H 0.12 1.80 -0.07
H -0.49 -0.45 2.06
H 2.73 0.52 -1.23
C -1.90 -1.31 0.61
C 0.43 -0.38 0.07
C 2.17 1.32 -0.70
C 0.75 0.99 -0.42
O 2.69 2.37 -0.40
C -0.72 -0.54 1.00
H -1.92 -1.77 -0.37
O -1.92 0.13 0.60
H 1.24 -1.08 0.21
H -0.82 0.19 -1.41
N 0.17 -0.03 -1.32